**Computed bonds broken and formed (isolated molecules, 298.15 K, bond dissociation enthalpies in kJ/mol, from a machine-learned potential, ±2 kJ/mol)**

CCCN=CCC1CC1 + hydrogen sulfide (S) → CCCN=CCS + cyclopropane (C1CC1); broken C-C in CCCN=CCC1CC1 364.0, S-H in hydrogen sulfide (S) 380.5; formed C-S in CCCN=CCS 267.7, C-H in cyclopropane (C1CC1) 454.7; ΔH 744.5 - 722.4 = 22.1 kJ/mol